Isomers (calculated, gas phase, 298.15 K, from a machine-learned potential, ±0.9 kJ/mol):

**C5H9FN2O**

| isomer | enthalpy above the lowest of these (kJ/mol) |
| --- | --- |
| CC(=O)N[N@]1C[C@@H]1CF | 4.8 |
| CC(=O)N[N@]1C[C@H]1CF | 0.0 |

**C9H14O2S**

| isomer | enthalpy above the lowest of these (kJ/mol) |
| --- | --- |
| C=C[C@H]1C[C@@H](SC)O[C@H]1C(C)=O | 8.0 |
| C=C[C@H]1C[C@H](SC)O[C@H]1C(C)=O | 5.7 |
| C=C[C@H]1C[C@@H](SC)O[C@@H]1C(C)=O | 2.4 |
| C=C[C@H]1C[C@H](SC)O[C@@H]1C(C)=O | 0.0 |